**Calculated conformers (gas phase, atoms numbered as in the SMILES, hydrogens last, ±0.4 kJ/mol)**

C=C[SiH2]Cc1ccco1:

conformer	shape	relative energy (kJ/mol)
1	C1-C2-Si3-C4 119°; C2-Si3-C4-C5 61°; Si3-C4-C5-C6 -103°	0.00
2	C1-C2-Si3-C4 -117°; C2-Si3-C4-C5 52°; Si3-C4-C5-C6 -114°	0.46
3	C1-C2-Si3-C4 -119°; C2-Si3-C4-C5 52°; Si3-C4-C5-C6 94°	0.80
4	C1-C2-Si3-C4 -117°; C2-Si3-C4-C5 179°; Si3-C4-C5-C6 107°	1.62
5	C1-C2-Si3-C4 -115°; C2-Si3-C4-C5 -175°; Si3-C4-C5-C6 -102°	1.69

CC#CC[SiH2]C(C)=O:

conformer	shape	relative energy (kJ/mol)
1	C3-C4-Si5-C6 -60°; C4-Si5-C6-C7 105°	0.00
2	C3-C4-Si5-C6 -180°; C4-Si5-C6-C7 -180°	0.38
3	C3-C4-Si5-C6 178°; C4-Si5-C6-C7 175°	0.46

CC#CC[SiH2]CC(C)=O:

conformer	shape	relative energy (kJ/mol)
1	C3-C4-Si5-C6 64°; C4-Si5-C6-C7 70°; Si5-C6-C7-C8 101°	0.00
2	C3-C4-Si5-C6 -46°; C4-Si5-C6-C7 -43°; Si5-C6-C7-C8 139°	0.29
3	C3-C4-Si5-C6 179°; C4-Si5-C6-C7 -62°; Si5-C6-C7-C8 -97°	1.20
4	C3-C4-Si5-C6 56°; C4-Si5-C6-C7 -175°; Si5-C6-C7-C8 90°	2.12
5	C3-C4-Si5-C6 56°; C4-Si5-C6-C7 -175°; Si5-C6-C7-C8 90°	2.15

CC#CC[SiH2]CCO:

conformer	shape	relative energy (kJ/mol)
1	C3-C4-Si5-C6 71°; C4-Si5-C6-C7 -57°; Si5-C6-C7-O8 73°; C6-C7-O8-H20 -79°	0.00
2	C3-C4-Si5-C6 37°; C4-Si5-C6-C7 65°; Si5-C6-C7-O8 -49°; C6-C7-O8-H20 -49°	0.65
3	C3-C4-Si5-C6 51°; C4-Si5-C6-C7 54°; Si5-C6-C7-O8 -177°; C6-C7-O8-H20 -58°	6.54
4	C3-C4-Si5-C6 67°; C4-Si5-C6-C7 -66°; Si5-C6-C7-O8 -176°; C6-C7-O8-H20 -178°	7.43
5	C3-C4-Si5-C6 57°; C4-Si5-C6-C7 -178°; Si5-C6-C7-O8 -177°; C6-C7-O8-H20 -58°	7.58

CC#CC[SiH2]N(C)C:

conformer	shape	relative energy (kJ/mol)
1	C3-C4-Si5-N6 57°; C4-Si5-N6-C7 -80°	0.00
2	C3-C4-Si5-N6 -180°; C4-Si5-N6-C7 79°	2.13
3	C3-C4-Si5-N6 75°; C4-Si5-N6-C7 156°	4.09
4	C3-C4-Si5-N6 -179°; C4-Si5-N6-C7 -60°	4.57
5	C3-C4-Si5-N6 -53°; C4-Si5-N6-C7 155°	5.15

CC#CC[SiH2]S:

conformer	shape	relative energy (kJ/mol)
1	C3-C4-Si5-S6 -60°; C4-Si5-S6-H14 52°	0.00
2	C3-C4-Si5-S6 180°; C4-Si5-S6-H14 -68°	2.54
3	C3-C4-Si5-S6 -180°; C4-Si5-S6-H14 180°	5.04
4	C3-C4-Si5-S6 -60°; C4-Si5-S6-H14 -71°	5.13
5	C3-C4-Si5-S6 -54°; C4-Si5-S6-H14 -158°	5.49